## Bond lengths and angles, computed (isolated molecules, atoms numbered as in the SMILES, hydrogens last)

### C#Cc1c(NCn2cncc2O)nnc(N)c1[Si](C)(C)CCN

bond: length (Å)
- C1#C2: 1.208
- C2-C3: 1.429
- C3:C4: 1.431
- C4-N5: 1.373
- N5-C6: 1.442
- C6-N7: 1.444
- N7:C8: 1.370
- C8:N9: 1.306
- N9:C10: 1.383
- C10:C11: 1.365
- C11-O12: 1.343
- C4:N13: 1.319
- N13:N14: 1.341
- N14:C15: 1.319
- C15-N16: 1.395
- C15:C17: 1.429
- C17-Si18: 1.910
- Si18-C19: 1.867
- Si18-C20: 1.863
- Si18-C21: 1.880
- C21-C22: 1.526
- C22-N23: 1.469
- C17:C3: 1.384
- C11:N7: 1.383
- C1-H24: 1.063
- N5-H25: 1.006
- C6-H26: 1.087
- C6-H27: 1.087
- C8-H28: 1.078
- C10-H29: 1.074
- O12-H30: 0.981
- N16-H31: 1.011
- N16-H32: 1.017
- C19-H33: 1.088
- C19-H34: 1.093
- C19-H35: 1.090
- C20-H36: 1.091
- C20-H37: 1.091
- C20-H38: 1.089
- C21-H39: 1.096
- C21-H40: 1.091
- C22-H41: 1.090
- C22-H42: 1.095
- N23-H43: 1.013
- N23-H44: 1.011

angle: value (degrees)
- C1-C2-C3: 173.0
- C2-C3-C4: 116.3
- C2-C3-C17: 124.9
- C4-C3-C17: 118.8
- C3-C4-N5: 119.9
- C3-C4-N13: 121.9
- N5-C4-N13: 118.2
- C4-N5-C6: 121.3
- N5-C6-N7: 115.0
- C6-N7-C8: 127.2
- C6-N7-C11: 126.5
- C8-N7-C11: 106.2
- N7-C8-N9: 112.2
- C8-N9-C10: 105.6

### C#Cc1c(NN)noc1S

bond: length (Å)
- C1#C2: 1.208
- C2-C3: 1.411
- C3:C4: 1.433
- C4-N5: 1.368
- N5-N6: 1.412
- C4:N7: 1.310
- N7:O8: 1.419
- O8:C9: 1.332
- C9-S10: 1.734
- C9:C3: 1.364
- C1-H11: 1.062
- N5-H12: 1.006
- N6-H13: 1.012
- N6-H14: 1.016
- S10-H15: 1.340

angle: value (degrees)
- C1-C2-C3: 179.6
- C2-C3-C4: 128.6
- C2-C3-C9: 128.7
- C4-C3-C9: 102.7
- C3-C4-N5: 125.4
- C3-C4-N7: 112.5
- N5-C4-N7: 122.1
- C4-N5-N6: 118.2
- C4-N7-O8: 104.9
- N7-O8-C9: 108.8
- O8-C9-S10: 116.6
- O8-C9-C3: 111.1
- S10-C9-C3: 132.2